Bonds broken and formed (computed, isolated molecules, 298.15 K, bond dissociation enthalpies in kJ/mol, machine-learned potential, ±1.9 kJ/mol)

COOC[Si](C)(C)C + [H][H] -> C[Si](C)(C)CO + CO: ΔH -274 kJ/mol
  broken: O-O in COOC[Si](C)(C)C 125, H-H in [H][H] 435
  formed: O-H in C[Si](C)(C)CO 396, O-H in CO 438